# Conformers, computed (gas phase, atoms numbered as in the SMILES, hydrogens last, ±0.1 kcal/mol)

## C#CCCOC(=O)/C=C\[S@](C)=O

conformer	shape	ΔE (kcal/mol)
1	C2-C3-C4-O5 -175°; C3-C4-O5-C6 -81°; C4-O5-C6-O7 0°; O5-C6-C8-C9 -168°; C8-C9-S10-C11 -87°	0.00
2	C2-C3-C4-O5 175°; C3-C4-O5-C6 81°; C4-O5-C6-O7 0°; O5-C6-C8-C9 -169°; C8-C9-S10-C11 -87°	0.17
3	C2-C3-C4-O5 180°; C3-C4-O5-C6 179°; C4-O5-C6-O7 0°; O5-C6-C8-C9 -168°; C8-C9-S10-C11 -87°	0.27
4	C2-C3-C4-O5 60°; C3-C4-O5-C6 78°; C4-O5-C6-O7 0°; O5-C6-C8-C9 -168°; C8-C9-S10-C11 -87°	0.32
5	C2-C3-C4-O5 -61°; C3-C4-O5-C6 -79°; C4-O5-C6-O7 -1°; O5-C6-C8-C9 -169°; C8-C9-S10-C11 -87°	0.33

## C#CCCOC(=O)/C=C/SC

conformer	shape	ΔE (kcal/mol)
1	C2-C3-C4-O5 175°; C3-C4-O5-C6 81°; C4-O5-C6-O7 0°; O5-C6-C8-C9 180°; C8-C9-S10-C11 -179°	0.00
2	C2-C3-C4-O5 -180°; C3-C4-O5-C6 -180°; C4-O5-C6-O7 0°; O5-C6-C8-C9 -180°; C8-C9-S10-C11 180°	0.28
3	C2-C3-C4-O5 -62°; C3-C4-O5-C6 -80°; C4-O5-C6-O7 -1°; O5-C6-C8-C9 179°; C8-C9-S10-C11 -180°	0.41
4	C2-C3-C4-O5 -66°; C3-C4-O5-C6 180°; C4-O5-C6-O7 1°; O5-C6-C8-C9 -179°; C8-C9-S10-C11 -179°	0.75
5	C2-C3-C4-O5 175°; C3-C4-O5-C6 81°; C4-O5-C6-O7 0°; O5-C6-C8-C9 0°; C8-C9-S10-C11 -180°	0.87

## C#CCCOC(=O)/C=C/c1ccc(F)cc1

conformer	shape	ΔE (kcal/mol)
1	C2-C3-C4-O5 -176°; C3-C4-O5-C6 -82°; C4-O5-C6-O7 0°; O5-C6-C8-C9 179°; C8-C9-C10-C11 -3°	0.00
2	C2-C3-C4-O5 -175°; C3-C4-O5-C6 -82°; C4-O5-C6-O7 0°; O5-C6-C8-C9 -180°; C8-C9-C10-C11 -174°	0.01
3	C2-C3-C4-O5 -180°; C3-C4-O5-C6 -179°; C4-O5-C6-O7 0°; O5-C6-C8-C9 179°; C8-C9-C10-C11 177°	0.28
4	C2-C3-C4-O5 -60°; C3-C4-O5-C6 -79°; C4-O5-C6-O7 -1°; O5-C6-C8-C9 -180°; C8-C9-C10-C11 179°	0.32
5	C2-C3-C4-O5 65°; C3-C4-O5-C6 -179°; C4-O5-C6-O7 -1°; O5-C6-C8-C9 180°; C8-C9-C10-C11 -178°	0.65